## Bond dissociation enthalpies (computed, gas phase, 298.15 K, from a machine-learned potential, ±0.5 kcal/mol)

### COCNCC(N)=O

bond: radicals formed; bond dissociation enthalpy (kcal/mol)
- N-H: COCNCC([NH])=O + hydrogen atom, [H]; 114.1
- C-N: COCNC[C]=O + amino radical, [NH2]; 99.4
- C-H: [CH2]OCNCC(N)=O + hydrogen atom, [H]; 96.6
- N-H: COC[N]CC(N)=O + hydrogen atom, [H]; 96.0
- C-H: CO[CH]NCC(N)=O + hydrogen atom, [H]; 94.9
- C-H: COCN[CH]C(N)=O + hydrogen atom, [H]; 87.2
- C-O: methyl radical, [CH3] + NC(=O)CNC[O]; 83.7
- C-N: [CH2]OC + [NH]CC(N)=O; 83.5
- C-O: methoxy radical, C[O] + [CH2]NCC(N)=O; 83.3
- C-C: [CH2]NCOC + N[C]=O; 82.6
- C-N: COC[NH] + [CH2]C(N)=O; 82.5

### CCC(C)(OC)OC

- C-H: [CH2]C(CC)(OC)OC + hydrogen atom, [H]; 102.7
- C-H: [CH2]CC(C)(OC)OC + hydrogen atom, [H]; 100.7
- C-H: C[CH]C(C)(OC)OC + hydrogen atom, [H]; 99.2
- C-H: [CH2]OC(C)(CC)OC + hydrogen atom, [H]; 96.0
- C-C: methyl radical, [CH3] + [CH2]C(C)(OC)OC; 90.7
- C-O: CC[C](C)OC + methoxy radical, C[O]; 90.0
- C-C: CC[C](OC)OC + methyl radical, [CH3]; 88.2
- C-C: ethyl radical, [CH2]C + CO[C](C)OC; 86.8
- C-O: CCC(C)([O])OC + methyl radical, [CH3]; 83.0